# Vibrations of O=C(OO)c1ccc(S)cc1, C7H6O3S (calculated, isolated molecules, harmonic)

Frequencies (harmonic, cm-1): 48, 74, 133, 157, 174, 273, 287, 290, 389, 407, 474, 478, 508, 530, 640, 701, 744, 766, 847, 854, 898, 920, 942, 981, 993, 1036, 1114, 1134, 1138, 1206, 1307, 1326, 1343, 1440, 1504, 1534, 1612, 1647, 1774, 2719, 3191, 3192, 3214, 3220, 3502
Zero-point energy: 309 kJ/mol
Entropy at 298.15 K (vibrations below 60 cm^-1 counted as 60): 418.9 J/(mol K)
Rotational constants (GHz): 3.563, 0.420, 0.375